Electron affinities of radicals (computed, gas phase, 298.15 K, machine-learned potential, ±0.5 kcal/mol)

| radical | anion | electron affinity (kcal/mol) |
| --- | --- | --- |
| [O]Cc1csc(CO)n1 | [O-]Cc1csc(CO)n1 | 54.7 |
| [O]Cc1nc(CO)cs1 | [O-]Cc1nc(CO)cs1 | 61.6 |
| COc1ccc([O])[nH]1 | COc1ccc([O-])[nH]1 | 26.4 |
| COC1=CC=C(O)[N]1 | COc1ccc(O)[n-]1 | 32.5 |